## Heats of reaction, computed (isolated molecules, 298.15 K, ±0.05 eV)

reaction	type	heat of reaction (eV)
COc1nnc(C(=O)NC2CCSC2)cc1OC(F)(F)F + chlorine, ClCl → O=C(NC1CCSC1)c1cc(OC(F)(F)F)c(OCCl)nn1 + hydrogen chloride, Cl	chlorination of a saturated carbon	-1.201
COc1nnc(C(=O)NC2CCSC2)cc1OC(F)(F)F + chlorine, ClCl → COc1nnc(C(=O)NC2CCSC2)c(Cl)c1OC(F)(F)F + hydrogen chloride, Cl	chlorination of the aromatic ring	-0.866
COc1nnc(C(=O)NC2CCSC2)cc1OC(F)(F)F + hydrogen peroxide, OO → COc1nnc(C(=O)NC2CCS(=O)C2)cc1OC(F)(F)F + water, O	oxidation of the sulfur atom with hydrogen peroxide	-2.263
COc1nnc(C(=O)NC2CCSC2)cc1OC(F)(F)F + chlorine, ClCl → COc1nnc(C(=O)NC2CSC(Cl)C2)cc1OC(F)(F)F + hydrogen chloride, Cl	chlorination of a saturated carbon	-1.259
COc1nnc(C(NC(=O)C2(C)CCCS2)OC(F)(F)F)o1 + chlorine, ClCl → CC1(C(=O)NC(OC(F)(F)F)c2nnc(OCCl)o2)CCCS1 + hydrogen chloride, Cl	chlorination of a saturated carbon	-1.159
COc1nnc(C(NC(=O)C2(C)CCCS2)OC(F)(F)F)o1 + chlorine, ClCl → COc1nnc(C(NC(=O)C2(CCl)CCCS2)OC(F)(F)F)o1 + hydrogen chloride, Cl	chlorination of a saturated carbon	-1.078
COc1nnc(C(NC(=O)C2(C)CCCS2)OC(F)(F)F)o1 + water, O → CC1(C(=O)O)CCCS1 + COc1nnc(C(N)OC(F)(F)F)o1	hydrolysis of the C(=O)-N bond	0.316
COc1nnc(C(NC(=O)C2(C)CCCS2)OC(F)(F)F)o1 + methane, C → CC1(C)CCCS1 + COc1nnc(C(NC=O)OC(F)(F)F)o1	exchange of groups with methane	0.557
COc1nnc(C)[nH]1 + chlorine, ClCl → COc1nnc(CCl)[nH]1 + hydrogen chloride, Cl	chlorination of a saturated carbon	-1.118
COc1nnc(C)[nH]1 + chlorine, ClCl → Cc1nnc(OCCl)[nH]1 + hydrogen chloride, Cl	chlorination of a saturated carbon	-1.221
COc1nnc(F)c(C#Cc2cccnn2)n1 + methane, C → C#Cc1cccnn1 + COc1nnc(F)c(C)n1	exchange of groups with methane	0.056
COc1nnc(F)c(C#Cc2cccnn2)n1 + chlorine, ClCl → COc1nnc(F)c(C#Cc2ccc(Cl)nn2)n1 + hydrogen chloride, Cl	chlorination of the aromatic ring	-1.243
COc1nnc(F)c(C#Cc2cccnn2)n1 + nitric acid, O[N+](=O)[O-] → COc1nnc(F)c(C#Cc2ccc([N+](=O)[O-])nn2)n1 + water, O	nitration of the aromatic ring with nitric acid	-1.046
COc1nnc(F)c(C#Cc2cccnn2)n1 + chlorine, ClCl → Fc1nnc(OCCl)nc1C#Cc1cccnn1 + hydrogen chloride, Cl	chlorination of a saturated carbon	-1.206
COc1nnc(F)s1 + chlorine, ClCl → Fc1nnc(OCCl)s1 + hydrogen chloride, Cl	chlorination of a saturated carbon	-1.177
COc1nnc(S)[nH]1 + chlorine, ClCl → Sc1nnc(OCCl)[nH]1 + hydrogen chloride, Cl	chlorination of a saturated carbon	-1.208